Proton affinities of CC(C)N1CCN(CN)CC1 (computed, gas phase, 298.15 K, ±2 kJ/mol)

ion formed	atom	proton affinity (kJ/mol)
CC(C)[NH+]1CCN(CN)CC1	N	990.9
CC(C)N1CC[NH+](CN)CC1	N	987.0